# Conformers, calculated (isolated molecules, atoms numbered as in the SMILES, hydrogens last, from a machine-learned potential, ±0.4 kJ/mol)

## COC(=O)[C@H](CN)CCO

conformer	shape	ΔE (kJ/mol)
1	C1-O2-C3-O4 2°; O2-C3-C5-C6 -154°; C3-C5-C6-N7 164°; C5-C6-N7-H17 176°; C3-C5-C8-C9 -168°; hydrogen bond O10-H···N7 1.86 Å	0.00
2	C1-O2-C3-O4 1°; O2-C3-C5-C6 -87°; C3-C5-C6-N7 171°; C5-C6-N7-H17 169°; C3-C5-C8-C9 -74°	5.45
3	C1-O2-C3-O4 1°; O2-C3-C5-C6 -164°; C3-C5-C6-N7 -72°; C5-C6-N7-H17 70°; C3-C5-C8-C9 178°	5.54
4	C1-O2-C3-O4 0°; O2-C3-C5-C6 48°; C3-C5-C6-N7 152°; C5-C6-N7-H17 166°; C3-C5-C8-C9 174°; hydrogen bond O10-H···N7 2.01 Å	6.13
5	C1-O2-C3-O4 0°; O2-C3-C5-C6 33°; C3-C5-C6-N7 170°; C5-C6-N7-H17 -169°; C3-C5-C8-C9 -45°; hydrogen bond O10-H···O4 2.13 Å	9.20

## COC(=O)[C@H](CN)CF

conformer	shape	ΔE (kJ/mol)
1	C1-O2-C3-O4 0°; O2-C3-C5-C6 169°; C3-C5-C6-N7 -61°; C5-C6-N7-H16 82°; C3-C5-C8-F9 -173°	0.00
2	C1-O2-C3-O4 0°; O2-C3-C5-C6 -167°; C3-C5-C6-N7 62°; C5-C6-N7-H16 164°; C3-C5-C8-F9 -176°	1.92
3	C1-O2-C3-O4 2°; O2-C3-C5-C6 -177°; C3-C5-C6-N7 172°; C5-C6-N7-H16 -79°; C3-C5-C8-F9 56°	4.75
4	C1-O2-C3-O4 1°; O2-C3-C5-C6 -108°; C3-C5-C6-N7 174°; C5-C6-N7-H16 -73°; C3-C5-C8-F9 -66°	5.47
5	C1-O2-C3-O4 0°; O2-C3-C5-C6 -76°; C3-C5-C6-N7 73°; C5-C6-N7-H16 67°; C3-C5-C8-F9 -173°	6.81

## COC(=O)C[C@H](CN)C(=O)OC

conformer	shape	ΔE (kJ/mol)
1	C1-O2-C3-O4 -1°; O2-C3-C5-C6 179°; C3-C5-C6-C7 -177°; C5-C6-C7-N8 -54°; C6-C7-N8-H21 -58°	0.00
2	C1-O2-C3-O4 0°; O2-C3-C5-C6 -170°; C3-C5-C6-C7 -176°; C5-C6-C7-N8 -61°; C6-C7-N8-H21 -56°	0.40
3	C1-O2-C3-O4 2°; O2-C3-C5-C6 152°; C3-C5-C6-C7 -79°; C5-C6-C7-N8 50°; C6-C7-N8-H21 -177°	2.23
4	C1-O2-C3-O4 1°; O2-C3-C5-C6 -171°; C3-C5-C6-C7 71°; C5-C6-C7-N8 167°; C6-C7-N8-H21 60°; hydrogen bond N8-H···O10 2.29 Å	3.00
5	C1-O2-C3-O4 0°; O2-C3-C5-C6 -172°; C3-C5-C6-C7 -179°; C5-C6-C7-N8 171°; C6-C7-N8-H21 52°	3.21